Computed deprotonation enthalpies (gas phase, 298.15 K, from a machine-learned potential, ±2 kJ/mol)

CCNCc1ccccc1:

| ion formed | atom | deprotonation enthalpy (kJ/mol) |
| --- | --- | --- |
| CC[N-]Cc1ccccc1 | N | 1600.7 |

CN(C)CNCC(=O)O:

| ion formed | atom | deprotonation enthalpy (kJ/mol) |
| --- | --- | --- |
| CN(C)CNCC(=O)[O-] | O | 1429.0 |
| CN(C)CN[CH-]C(=O)O | C | 1535.7 |

CN(C)CNCC(C)(C)C:

| ion formed | atom | deprotonation enthalpy (kJ/mol) |
| --- | --- | --- |
| CN(C)C[N-]CC(C)(C)C | N | 1597.5 |

CN(C)CNCC1CC1:

| ion formed | atom | deprotonation enthalpy (kJ/mol) |
| --- | --- | --- |
| CN(C)C[N-]CC1CC1 | N | 1610.4 |

CN(C)CNCC=O:

| ion formed | atom | deprotonation enthalpy (kJ/mol) |
| --- | --- | --- |
| CN(C)CN[CH-]C=O | C | 1510.5 |
| CN(C)C[N-]CC=O | N | 1572.5 |

CN(C)CNCCN:

| ion formed | atom | deprotonation enthalpy (kJ/mol) |
| --- | --- | --- |
| CN(C)C[N-]CCN | N | 1598.1 |
| CN(C)CNCC[NH-] | N | 1632.8 |

CN(C)CNCCc1ccccc1:

| ion formed | atom | deprotonation enthalpy (kJ/mol) |
| --- | --- | --- |
| CN(C)C[N-]CCc1ccccc1 | N | 1593.8 |

CN(C)CNCN:

| ion formed | atom | deprotonation enthalpy (kJ/mol) |
| --- | --- | --- |
| CN(C)C[N-]CN | N | 1592.2 |
| CN(C)CNC[NH-] | N | 1633.2 |

CN(C)CNCN(C)C:

| ion formed | atom | deprotonation enthalpy (kJ/mol) |
| --- | --- | --- |
| CN(C)C[N-]CN(C)C | N | 1595.1 |

CN(C)CNCO:

| ion formed | atom | deprotonation enthalpy (kJ/mol) |
| --- | --- | --- |
| CN(C)CNC[O-] | O | 1563.9 |
| CN(C)C[N-]CO | N | 1583.7 |